## Isomers (computed, isolated molecules, 298.15 K)

### C10H12F3NS (±3 kJ/mol)

isomer: ΔH relative to the lowest isomer listed (kJ/mol)
CSc1ccc(N(C)CC(F)(F)F)cc1: 66.5
NCCSCc1ccc(C(F)(F)F)cc1: 31.5
CC(C)(C)c1cc(C(F)(F)F)cc(S)n1: 0.0

### C7H6N2O2 (±2 kJ/mol)

NC(=O)c1cc(C=O)ccn1: 0.0
NC(=O)c1ccnc(C=O)c1: 14.0

### C11H12O2 (±1 kJ/mol)

C/C=C/c1cccc(C(=O)OC)c1: 0.0
C/C=C\c1cccc(C(=O)OC)c1: 8.0

### C9H16O4S (±1 kJ/mol)

CS(=O)(=O)[C@H]1OCO[C@H]2CCCC[C@@H]12: 6.5
CS(=O)(=O)[C@H]1OCO[C@@H]2CCCC[C@H]21: 2.4
CS(=O)(=O)[C@H]1OCO[C@@H]2CCCC[C@@H]21: 15.4
CS(=O)(=O)[C@H]1OCO[C@H]2CCCC[C@H]12: 0.0

### C16H25FN4Si (±1.3 kJ/mol)

C=C[C@H](c1nn[nH]n1)[Si](C)(C)[C@H](F)/C=C\[C@H]1[C@@H]2CCCC[C@H]12: 0.0
C=C[C@H](c1nn[nH]n1)[Si](C)(C)[C@@H](F)/C=C/[C@@H]1[C@@H]2CCCC[C@H]12: 17.4

### C5H10OSSi (±0.8 kJ/mol)

CS/C=C/[C@H]([SiH3])C=O: 1.1
CS/C=C\[C@H]([SiH3])C=O: 0.0

### C6H9NS (±1.5 kJ/mol)

CC(C)c1ccns1: 0.0
CNc1cscc1C: 22.0
CSC/C=C/CC#N: 77.1
CNc1ccc(C)s1: 33.6

### C9H14 (±0.8 kJ/mol)

CC#C/C=C(\C)C(C)C: 0.0
CC#C/C=C(/C)C(C)C: 0.5